## Geometry of Br/C=C\Cc1ccccc1, C9H9Br, calculated (isolated molecules, Å, at the energy minimum)

Rotational constants (GHz): 2.686, 0.382, 0.353

19
Br/C=C\Cc1ccccc1 C9H9Br
C -1.1372 -2.2987 0.6768
C 0.8138 3.1129 -0.2287
C -0.7462 -1.5068 -1.5594
C 0.2077 -0.3195 0.3194
H -1.5827 -3.0115 1.3564
H -0.2280 -1.1496 2.2465
C 0.3717 2.1451 0.5679
H -0.5888 2.3222 1.0407
H -1.9161 -3.2460 -1.0842
H -0.8875 -1.6041 -2.6268
Br 2.4381 3.0331 -1.1881
H 0.4576 0.2625 -1.7303
H 2.0237 0.8170 0.4032
H 1.1529 0.7164 1.9284
C -1.3245 -2.4307 -0.6929
C -0.3745 -1.2472 1.1784
C 1.0300 0.8313 0.8501
H 0.2780 4.0317 -0.4015
C 0.0120 -0.4582 -1.0559